Reaction enthalpies from bond strengths, computed (isolated molecules, 298.15 K, bond dissociation enthalpies in kJ/mol, machine-learned potential, ±2 kJ/mol)

O=[N+]([O-])c1nonc1Cl + [H][H] → Cl + O=[N+]([O-])c1cnon1: ΔH -97 kJ/mol
  broken: Cl-C in O=[N+]([O-])c1nonc1Cl 410, H-H in [H][H] 435
  formed: Cl-H in Cl 431, C-H in O=[N+]([O-])c1cnon1 511

C=CC(OC(=O)CCCO)N(C)C + Cl → C=CCl + CN(C)COC(=O)CCCO: ΔH 45 kJ/mol
  broken: C-C in C=CC(OC(=O)CCCO)N(C)C 410, Cl-H in Cl 431
  formed: C-Cl in C=CCl 396, C-H in CN(C)COC(=O)CCCO 400

COc1ccc(COC=O)cc1 + OO → COc1ccc(CO)cc1 + O=COO: ΔH 3 kJ/mol
  broken: C-O in COc1ccc(COC=O)cc1 331, O-O in OO 210
  formed: C-O in COc1ccc(CO)cc1 339, O-O in O=COO 199